Proton affinities, calculated (gas phase, 298.15 K, machine-learned potential, ±0.5 kcal/mol):

COCCc1cccc(Br)c1:

ion formed: atom, proton affinity (kcal/mol)
- C[OH+]CCc1cccc(Br)c1: O, 199.1

CC(C)(C)c1cc(CN)cc(C(=O)O)c1:

- CC(C)(C)c1cc(C[NH3+])cc(C(=O)O)c1: N, 220.8
- CC(C)(C)c1cc(CN)cc(C(O)=[OH+])c1: O, 205.8

COC(=O)CC(N)CC(C)=O:

- COC(=O)CC([NH3+])CC(C)=O: N, 233.5

CC1CCCC(O)C1:

- CC1CCCC([OH2+])C1: O, 193.7

C[Si](C)(C)CC(=O)ON=CCO:

- C[Si](C)(C)CC(=O)O[NH+]=CCO: N, 217.6
- C[Si](C)(C)CC(=[OH+])ON=CCO: O, 211.6

CC(=O)NC(C)(C)CCO:

- CC(=[OH+])NC(C)(C)CCO: O, 223.8

O=C(CO)NCC1CC1:

- OCC(=[OH+])NCC1CC1: O, 215.9

CB(C)CS:

- CB(C)C[SH2+]: S, 192.4

O=C(CCc1ccccc1)OCCl:

- [OH+]=C(CCc1ccccc1)OCCl: O, 201.2

O=C(O)NCc1cnc(O)nc1:

- O=C(O)NCc1cnc(O)[nH+]c1: N, 220.1
- OC(=[OH+])NCc1cnc(O)nc1: O, 199.3
- O=C(O)NCc1cnc([OH2+])nc1: O, 178.5